Calculated conformers (isolated molecules, atoms numbered as in the SMILES, hydrogens last, ±0.1 kcal/mol)

**C1C[C@@H]2[C@H](C1)[C@H]2C1CC1**

conformer: shape, energy above the lowest (kcal/mol)
1: C4-C6-C7-C8 56°, 0.00
2: C4-C6-C7-C8 180°, 0.21
3: C4-C6-C7-C8 15°, 3.11
4: C4-C6-C7-C8 -179°, 3.49

**C=C(C)[C@@H]1[C@@H]2CCC[C@@H]21**

1: C1-C2-C4-C5 126°, 0.00
2: C1-C2-C4-C5 -42°, 2.96

**C=C(C)[C@H]1[C@@H]2CCC[C@@H]21**

1: C1-C2-C4-C5 20°, 0.00
2: C1-C2-C4-C5 19°, 3.23

**C=C[C@H]1[C@H]2CCC[C@@H]12**

1: C1-C2-C3-C4 67°, 0.00
2: C1-C2-C3-C4 54°, 2.73
3: C1-C2-C3-C4 -37°, 3.72

**C=CC[C@@H]1[C@H]2CCC[C@@H]12**

1: C1-C2-C3-C4 120°; C2-C3-C4-C5 154°, 0.00
2: C1-C2-C3-C4 3°; C2-C3-C4-C5 -82°, 3.20
3: C1-C2-C3-C4 120°; C2-C3-C4-C5 154°, 3.27
4: C1-C2-C3-C4 118°; C2-C3-C4-C5 -82°, 3.54
5: C1-C2-C3-C4 115°; C2-C3-C4-C5 35°, 4.38

**C=CC[C@H]1[C@H]2CCC[C@@H]12**

1: C1-C2-C3-C4 -5°; C2-C3-C4-C5 77°, 0.00
2: C1-C2-C3-C4 117°; C2-C3-C4-C5 78°, 0.12
3: C1-C2-C3-C4 122°; C2-C3-C4-C5 -156°, 0.32
4: C1-C2-C3-C4 -6°; C2-C3-C4-C5 79°, 0.79
5: C1-C2-C3-C4 119°; C2-C3-C4-C5 81°, 0.96